**Computed bond strengths (gas phase, 298.15 K, machine-learned potential, ±2 kJ/mol)**

FC(F)(F)c1ccc(Br)cc1:

bond: radicals formed, bond dissociation enthalpy (kJ/mol)
C-F: [F] + F[C](F)c1ccc(Br)cc1, 497.3
C-H: FC(F)(F)c1c[c]c(Br)cc1 + [H], 479.8
C-H: FC(F)(F)c1[c]cc(Br)cc1 + [H], 478.4
C-C: F[C](F)F + Brc1cc[c]cc1, 462.3
C-Br: FC(F)(F)c1cc[c]cc1 + [Br], 342.3

FC(F)(F)c1ccc(C(F)(F)F)cc1:

C-F: [F] + F[C](F)c1ccc(C(F)(F)F)cc1, 494.4
C-H: FC(F)(F)c1[c]cc(C(F)(F)F)cc1 + [H], 480.5
C-C: F[C](F)F + FC(F)(F)c1cc[c]cc1, 458.6

FC(F)(F)c1ccc(C2CO2)cc1:

C-F: [F] + F[C](F)c1ccc(C2CO2)cc1, 498.0
C-H: FC(F)(F)c1c[c]c(C2CO2)cc1 + [H], 479.0
C-H: FC(F)(F)c1[c]cc(C2CO2)cc1 + [H], 477.8
C-C: F[C](F)F + [c]1ccc(C2CO2)cc1, 463.5
C-C: FC(F)(F)c1cc[c]cc1 + [CH]1CO1, 460.4
C-H: FC(F)(F)c1ccc(C2[CH]O2)cc1 + [H], 434.3
C-H: FC(F)(F)c1ccc([C]2CO2)cc1 + [H], 403.6

FC(F)c1ccc(C2CCC2)cc1:

C-H: FC(F)c1[c]cc(C2CCC2)cc1 + [H], 472.0
C-H: FC(F)c1c[c]c(C2CCC2)cc1 + [H], 470.0
C-F: [F] + F[CH]c1ccc(C2CCC2)cc1, 450.5
C-C: F[CH]F + [c]1ccc(C2CCC2)cc1, 444.7
C-C: FC(F)c1cc[c]cc1 + [CH]1CCC1, 435.7
C-H: FC(F)c1ccc(C2[CH]CC2)cc1 + [H], 419.8
C-H: FC(F)c1ccc(C2C[CH]C2)cc1 + [H], 419.1
C-H: F[C](F)c1ccc(C2CCC2)cc1 + [H], 391.9
C-H: FC(F)c1ccc([C]2CCC2)cc1 + [H], 359.4

FCc1ccc(F)cc1:

C-F: FCc1cc[c]cc1 + [F], 528.3
C-H: FCc1c[c]c(F)cc1 + [H], 482.1
C-H: FCc1[c]cc(F)cc1 + [H], 472.1
C-C: [CH2]F + Fc1cc[c]cc1, 434.4
C-F: [F] + [CH2]c1ccc(F)cc1, 413.8
C-H: F[CH]c1ccc(F)cc1 + [H], 365.7

Fc1ccc(-c2cccs2)cc1:

C-F: [F] + [c]1ccc(-c2cccs2)cc1, 529.9
C-C: Fc1cc[c]cc1 + [c]1cccs1, 518.7
C-H: Fc1ccc(-c2cc[c]s2)cc1 + [H], 492.5
C-H: Fc1ccc(-c2c[c]cs2)cc1 + [H], 483.1
C-H: Fc1[c]cc(-c2cccs2)cc1 + [H], 481.9
C-H: Fc1ccc(-c2[c]ccs2)cc1 + [H], 481.6
C-H: Fc1c[c]c(-c2cccs2)cc1 + [H], 472.8